A distorted molecule: calculated positions (Å) and forces (eV/Å, ±0.009); atoms in the order of the SMILES, hydrogens last

# COc1ccc([C@H]2C=C[C@H](C(C)=O)C=C2)cc1

Energy above the relaxed shape: 0.677 eV

{"atoms": ["C", "O", "C", "C", "C", "C", "C", "C", "C", "C", "C", "C", "O", "C", "C", "C", "C", "H", "H", "H", "H", "H", "H", "H", "H", "H", "H", "H", "H", "H", "H", "H", "H"],
 "positions": [[-4.514, 3.52, 1.277], [-3.105, 3.555, 1.386], [-2.427, 2.464, 0.94], [-1.037, 2.518, 1.075], [-0.259, 1.457, 0.654], [-0.839, 0.317, 0.087], [0.034, -0.841, -0.36], [0.971, -0.411, -1.453], [2.295, -0.561, -1.407], [3.023, -1.209, -0.267], [3.753, -2.488, -0.693], [3.003, -3.445, -1.58], [4.875, -2.715, -0.3], [2.101, -1.565, 0.864], [0.776, -1.422, 0.811], [-2.219, 0.278, -0.042], [-3.15, 1.332, 0.365], [-4.828, 3.43, 0.236], [-4.868, 4.461, 1.681], [-4.934, 2.694, 1.855], [-0.594, 3.4, 1.516], [0.817, 1.504, 0.764], [-0.64, -1.606, -0.761], [0.517, 0.073, -2.31], [2.899, -0.205, -2.233], [3.811, -0.549, 0.103], [2.99, -3.051, -2.597], [1.967, -3.538, -1.258], [3.498, -4.411, -1.574], [2.565, -1.972, 1.754], [0.174, -1.702, 1.669], [-2.691, -0.595, -0.477], [-4.093, 1.273, 0.263]],
 "forces": [[0.094, -0.005, 0.016], [0.17, 0.211, 0.113], [-2.294, -1.164, -0.709], [-0.179, -0.305, -0.147], [-0.015, 0.024, 0.004], [-0.334, 0.282, 0.107], [-0.037, -0.006, 0.005], [-0.001, 0.016, -0.024], [-0.007, -0.006, 0.022], [0.004, 0.004, -0.017], [0.019, 0.001, 0.011], [-0.003, -0.005, 0.015], [-0.009, 0.0, -0.008], [-0.031, 0.004, 0.01], [-0.003, -0.014, 0.033], [-2.17, 0.852, 0.223], [11.152, 0.675, 1.186], [0.007, -0.003, -0.027], [-0.022, 0.029, 0.013], [0.01, -0.009, 0.004], [-0.08, -0.008, -0.015], [0.031, 0.006, 0.004], [-0.002, -0.006, -0.006], [0.002, -0.005, 0.011], [0.005, 0.004, -0.007], [0.006, 0.002, 0.0], [-0.001, 0.003, -0.021], [-0.004, 0.003, 0.006], [0.003, -0.003, -0.003], [-0.003, -0.001, -0.007], [0.017, 0.006, -0.025], [0.171, -0.151, -0.054], [-6.494, -0.432, -0.712]]}

Bond to hydrogen, length, relaxed length, force on H away from its neighbour:
C1–H18 1.091 1.091 0.024
C1–H19 1.084 1.084 0.037
C1–H20 1.092 1.092 0.005
C4–H21 1.081 1.081 -0.045
C5–H22 1.083 1.083 0.031
C7–H23 1.096 1.096 0.008
C8–H24 1.084 1.084 -0.012
C9–H25 1.083 1.083 0.009
C10–H26 1.092 1.092 0.006
C12–H27 1.091 1.091 0.021
C12–H28 1.089 1.089 0.005
C12–H29 1.085 1.085 0.004
C14–H30 1.083 1.083 -0.007
C15–H31 1.085 1.085 -0.031
C16–H32 1.084 1.084 0.069
C17–H33 0.950 1.079 6.547